# Heats of reaction (calculated, isolated molecules, 298.15 K, ±0.02 to 0.05 eV)

reaction: ΔH (eV)
Nc1c[nH]nc1F + nitric acid (O[N+](=O)[O-]) ⇌ Nc1c(F)n[nH]c1[N+](=O)[O-] + water (O): -1.323
Nc1c[nH]nc1F + chlorine (ClCl) ⇌ Nc1c(F)n[nH]c1Cl + hydrogen chloride (Cl): -1.169
Nc1c[nH]nn1 + nitric acid (O[N+](=O)[O-]) ⇌ Nc1nn[nH]c1[N+](=O)[O-] + water (O): -1.245
Nc1c[nH]nn1 + chlorine (ClCl) ⇌ Nc1nn[nH]c1Cl + hydrogen chloride (Cl): -1.083
Nc1cc(Br)ccc1C(F)(F)F + chlorine (ClCl) ⇌ Nc1c(C(F)(F)F)ccc(Br)c1Cl + hydrogen chloride (Cl): -1.198
Nc1cc(Br)ccc1C(F)(F)F + hydrogen chloride (Cl) ⇌ Nc1cc(Cl)ccc1C(F)(F)F + hydrogen bromide (Br): 0.044
Nc1cc(Br)ccc1C(F)(F)F + methane (C) ⇌ Cc1ccc(Br)cc1N + fluoroform (FC(F)F): 0.198
Nc1cc(Br)ccc1C(F)(F)F + chlorine (ClCl) ⇌ Nc1cc(Br)c(Cl)cc1C(F)(F)F + hydrogen chloride (Cl): -1.133
Nc1cc(C(F)F)c(O)cc1Oc1nccnn1 + chlorine (ClCl) ⇌ Nc1cc(C(F)F)c(O)cc1Oc1nncc(Cl)n1 + hydrogen chloride (Cl): -1.303
Nc1cc(C(F)F)c(O)cc1Oc1nccnn1 + chlorine (ClCl) ⇌ Nc1cc(C(F)F)c(O)cc1Oc1ncc(Cl)nn1 + hydrogen chloride (Cl): -1.192
Nc1cc(C(F)F)c(O)cc1Oc1nccnn1 + nitric acid (O[N+](=O)[O-]) ⇌ Nc1cc(C(F)F)c(O)cc1Oc1ncc([N+](=O)[O-])nn1 + water (O): -1.018
Nc1cc(C(F)F)c(O)cc1Oc1nccnn1 + methane (C) ⇌ Cc1cc(N)c(Oc2nccnn2)cc1O + FCF: 0.243
Nc1cc(CC(=O)C2CSCc3cccnc32)nnn1 + chlorine (ClCl) ⇌ Nc1cc(CC(=O)C2CSCc3cc(Cl)cnc32)nnn1 + hydrogen chloride (Cl): -1.230
Nc1cc(CC(=O)C2CSCc3cccnc32)nnn1 + chlorine (ClCl) ⇌ Nc1cc(CC(=O)C2(Cl)CSCc3cccnc32)nnn1 + hydrogen chloride (Cl): -1.035
Nc1cc(CC(=O)C2CSCc3cccnc32)nnn1 + chlorine (ClCl) ⇌ Nc1cc(CC(=O)C2CSCc3ccc(Cl)nc32)nnn1 + hydrogen chloride (Cl): -1.283
Nc1cc(CC(=O)C2CSCc3cccnc32)nnn1 + nitric acid (O[N+](=O)[O-]) ⇌ Nc1cc(CC(=O)C2CSCc3cc([N+](=O)[O-])cnc32)nnn1 + water (O): -1.275
Nc1cc(CO)c(Br)[nH]1 + chlorine (ClCl) ⇌ Nc1cc(C(O)Cl)c(Br)[nH]1 + hydrogen chloride (Cl): -1.406
Nc1cc(CO)c(Br)[nH]1 ⇌ Nc1cc(C=O)c(Br)[nH]1 + hydrogen ([H][H]): 0.557
Nc1cc(CO)c(Br)[nH]1 + hydrogen chloride (Cl) ⇌ Nc1cc(CO)c(Cl)[nH]1 + hydrogen bromide (Br): 0.059
Nc1cc(CO)c(Br)[nH]1 + methane (C) ⇌ methanol (CO) + Cc1cc(N)[nH]c1Br: 0.219
Nc1cc(Cl)c2occc2n1 + chlorine (ClCl) ⇌ Nc1cc(Cl)c2oc(Cl)cc2n1 + hydrogen chloride (Cl): -1.160
Nc1cc(Cl)c2occc2n1 + chlorine (ClCl) ⇌ Nc1nc2ccoc2c(Cl)c1Cl + hydrogen chloride (Cl): -1.188
Nc1cc(Cl)c2occc2n1 + nitric acid (O[N+](=O)[O-]) ⇌ Nc1cc(Cl)c2oc([N+](=O)[O-])cc2n1 + water (O): -1.028
Nc1cc(Cl)c2occc2n1 + nitric acid (O[N+](=O)[O-]) ⇌ Nc1cc(Cl)c2occ([N+](=O)[O-])c2n1 + water (O): -1.005
Nc1cc(F)ccc1S(N)(=O)=O + chlorine (ClCl) ⇌ Nc1c(S(N)(=O)=O)ccc(F)c1Cl + hydrogen chloride (Cl): -1.174
Nc1cc(F)ccc1S(N)(=O)=O + nitric acid (O[N+](=O)[O-]) ⇌ Nc1cc(F)cc([N+](=O)[O-])c1S(N)(=O)=O + water (O): -0.892
Nc1cc(F)ccc1S(N)(=O)=O + chlorine (ClCl) ⇌ Nc1cc(F)c(Cl)cc1S(N)(=O)=O + hydrogen chloride (Cl): -1.101
Nc1cc(F)ccc1S(N)(=O)=O + nitric acid (O[N+](=O)[O-]) ⇌ Nc1c(S(N)(=O)=O)ccc(F)c1[N+](=O)[O-] + water (O): -0.957
Nc1cc(NC(=O)CCCl)c(NO)nc1NO + nitric acid (O[N+](=O)[O-]) ⇌ Nc1c(NO)nc(NO)c(NC(=O)CCCl)c1[N+](=O)[O-] + water (O): -1.119
Nc1cc(NC(=O)CCCl)c(NO)nc1NO + methane (C) ⇌ CCC(=O)Nc1cc(N)c(NO)nc1NO + chloromethane (CCl): 0.188
Nc1cc(NC(=O)CCCl)c(NO)nc1NO + water (O) ⇌ Nc1cc(N)c(NO)nc1NO + O=C(O)CCCl: 0.165
Nc1cc(NC(=O)CCCl)c(NO)nc1NO + water (O) ⇌ Nc1cc(NC(=O)CCO)c(NO)nc1NO + hydrogen chloride (Cl): 0.124
Nc1cc(NS(=O)(=O)c2nn[nH]n2)c(F)nc1C(F)F + nitric acid (O[N+](=O)[O-]) ⇌ Nc1c(C(F)F)nc(F)c(NS(=O)(=O)c2nn[nH]n2)c1[N+](=O)[O-] + water (O): -0.909
Nc1cc(NS(=O)(=O)c2nn[nH]n2)c(F)nc1C(F)F + chlorine (ClCl) ⇌ Nc1cc(NS(=O)(=O)c2nn[nH]n2)c(F)nc1C(F)(F)Cl + hydrogen chloride (Cl): -1.160
Nc1cc(NS(=O)(=O)c2nn[nH]n2)c(F)nc1C(F)F + methane (C) ⇌ Cc1nc(F)c(NS(=O)(=O)c2nn[nH]n2)cc1N + FCF: 0.197
Nc1cc(NS(=O)(=O)c2nn[nH]n2)c(F)nc1C(F)F + chlorine (ClCl) ⇌ Nc1c(C(F)F)nc(F)c(NS(=O)(=O)c2nn[nH]n2)c1Cl + hydrogen chloride (Cl): -1.085
Nc1cc(O)ccc1C(Br)C=O + nitric acid (O[N+](=O)[O-]) ⇌ Nc1c(C(Br)C=O)ccc(O)c1[N+](=O)[O-] + water (O): -1.390
Nc1cc(O)ccc1C(Br)C=O + hydrogen peroxide (OO) ⇌ Nc1cc(O)ccc1C(Br)C(=O)O + water (O): -3.690
Nc1cc(O)ccc1C(Br)C=O + nitric acid (O[N+](=O)[O-]) ⇌ Nc1cc(O)c([N+](=O)[O-])cc1C(Br)C=O + water (O): -1.525
Nc1cc(O)ccc1C(Br)C=O + chlorine (ClCl) ⇌ Nc1c(C(Br)C=O)ccc(O)c1Cl + hydrogen chloride (Cl): -1.332
Nc1cc(O)ncn1 + chlorine (ClCl) ⇌ Nc1ncnc(O)c1Cl + hydrogen chloride (Cl): -1.194
Nc1cc(O)ncn1 + chlorine (ClCl) ⇌ Nc1cc(O)nc(Cl)n1 + hydrogen chloride (Cl): -1.314
Nc1cc(O)ncn1 + nitric acid (O[N+](=O)[O-]) ⇌ Nc1ncnc(O)c1[N+](=O)[O-] + water (O): -1.280
Nc1cc(O)ncn1 + nitric acid (O[N+](=O)[O-]) ⇌ Nc1cc(O)nc([N+](=O)[O-])n1 + water (O): -1.106